**Reaction energies (calculated, gas phase, 298.15 K, machine-learned potential, ±3 kJ/mol)**

reaction,heat of reaction (kJ/mol)
C=CC(Cc1ccc(N)cc1)OC(C)=O -> C#CC(Cc1ccc(N)cc1)OC(C)=O + hydrogen ([H][H]),179.7
C#CC(Cl)(Cc1ccc(N)cc1)OC(C)=O + hydrogen chloride (Cl) -> C#CC(Cc1ccc(N)cc1)OC(C)=O + chlorine (ClCl),105.9
O=C(Oc1c(CCl)cnn1C(=O)NCCl)Sc1nnns1 + hydrogen chloride (Cl) -> CNC(=O)n1ncc(CCl)c1OC(=O)Sc1nnns1 + chlorine (ClCl),118.6
O=C(O)NCBr + O=CCO -> O=CCOC(=O)NCBr + water (O),2.8
O=CCOC(=O)NCCl + hydrogen bromide (Br) -> O=CCOC(=O)NCBr + hydrogen chloride (Cl),-3.7
CN(CCl)c1cnc(Br)cn1 + hydrogen chloride (Cl) -> CN(C)c1cnc(Br)cn1 + chlorine (ClCl),134.3
CN(C)c1ncc(Br)nc1Cl + hydrogen chloride (Cl) -> CN(C)c1cnc(Br)cn1 + chlorine (ClCl),110.4
CC(C)C1CCC([N+](=O)[O-])CC1 -> O=[N+]([O-])C1CCC(C2CC2)CC1 + hydrogen ([H][H]),148.9
NC1CCC(C2CC2)CC1 + 2 water (O) -> O=[N+]([O-])C1CCC(C2CC2)CC1 + 3 hydrogen ([H][H]),421.2
CC(Br)c1cccc(C(=O)NCC#N)c1 -> C=Cc1cccc(C(=O)NCC#N)c1 + hydrogen bromide (Br),68.5
N#CCNC(=O)c1cccc(CCO)c1 -> C=Cc1cccc(C(=O)NCC#N)c1 + water (O),30.8
toluene (Cc1ccccc1) + Cc1cnn[nH]1 -> c1ccc(Cc2cnn[nH]2)cc1 + methane (C),-10.8
Clc1ccccc1Cc1cnn[nH]1 + hydrogen chloride (Cl) -> c1ccc(Cc2cnn[nH]2)cc1 + chlorine (ClCl),126.2
COc1ccc(C)cc1 + CSCNC(C)=O -> COc1ccc(CSCNC(C)=O)cc1 + methane (C),-23.6
COc1ccc(CSCNC(C)=O)c([N+](=O)[O-])c1 + water (O) -> COc1ccc(CSCNC(C)=O)cc1 + nitric acid (O[N+](=O)[O-]),118.4